## Computed deprotonation enthalpy by substituent (gas phase, 298.15 K, machine-learned potential, ±1.9 kJ/mol)

{"substituent": "formyl", "molecule": "O=CC(O)C(=O)CF", "product": "O=CC(O)C(=O)[CH-]F", "deprotonation_enthalpy_kj_per_mol": 1443}
{"substituent": "phenoxy", "molecule": "O=C(CF)C(O)Oc1ccccc1", "product": "O=C([CH-]F)C(O)Oc1ccccc1", "deprotonation_enthalpy_kj_per_mol": 1442}
{"substituent": "methoxymethyl", "molecule": "COCC(O)C(=O)CF", "product": "COCC(O)C(=O)[CH-]F", "deprotonation_enthalpy_kj_per_mol": 1480}
{"substituent": "2-thienyl", "molecule": "O=C(CF)C(O)c1cccs1", "product": "O=C([CH-]F)C(O)c1cccs1", "deprotonation_enthalpy_kj_per_mol": 1458}
{"substituent": "carbamoyl", "molecule": "NC(=O)C(O)C(=O)CF", "product": "NC(=O)C(O)C(=O)[CH-]F", "deprotonation_enthalpy_kj_per_mol": 1448}
{"substituent": "H", "molecule": "O=C(CO)CF", "product": "O=C([CH-]F)CO", "deprotonation_enthalpy_kj_per_mol": 1487}